## Computed conformers (isolated molecules, atoms numbered as in the SMILES, hydrogens last, from a machine-learned potential, ±0.004 eV)

### CO/C=C/N(C)CP(C)C

| conformer | shape | relative energy (eV) |
| --- | --- | --- |
| 1 | C1-O2-C3-C4 -4°; C3-C4-N5-C6 -5°; C4-N5-C7-P8 -68°; N5-C7-P8-C9 -178° | 0.000 |
| 2 | C1-O2-C3-C4 3°; C3-C4-N5-C6 5°; C4-N5-C7-P8 153°; N5-C7-P8-C9 -178° | 0.003 |
| 3 | C1-O2-C3-C4 4°; C3-C4-N5-C6 7°; C4-N5-C7-P8 111°; N5-C7-P8-C9 49° | 0.057 |
| 4 | C1-O2-C3-C4 -4°; C3-C4-N5-C6 -149°; C4-N5-C7-P8 104°; N5-C7-P8-C9 55° | 0.078 |
| 5 | C1-O2-C3-C4 -134°; C3-C4-N5-C6 6°; C4-N5-C7-P8 110°; N5-C7-P8-C9 -52° | 0.102 |

### CO/C=C\N(C)CP(C)C

| conformer | shape | relative energy (eV) |
| --- | --- | --- |
| 1 | C1-O2-C3-C4 -156°; C3-C4-N5-C6 178°; C4-N5-C7-P8 147°; N5-C7-P8-C9 -180° | 0.000 |
| 2 | C1-O2-C3-C4 -153°; C3-C4-N5-C6 -159°; C4-N5-C7-P8 109°; N5-C7-P8-C9 -52° | 0.016 |
| 3 | C1-O2-C3-C4 150°; C3-C4-N5-C6 -158°; C4-N5-C7-P8 110°; N5-C7-P8-C9 51° | 0.020 |
| 4 | C1-O2-C3-C4 166°; C3-C4-N5-C6 45°; C4-N5-C7-P8 103°; N5-C7-P8-C9 50° | 0.036 |
| 5 | C1-O2-C3-C4 161°; C3-C4-N5-C6 -31°; C4-N5-C7-P8 -105°; N5-C7-P8-C9 -48° | 0.038 |

### C#C[C@H]1CC[C@@H](C=O)CC1

| conformer | shape | relative energy (eV) |
| --- | --- | --- |
| 1 | C5-C6-C7-O8 126°; C2 on C3 axial; C7 on C6 equatorial | 0.000 |
| 2 | C5-C6-C7-O8 -119°; C2 on C3 axial; C7 on C6 equatorial | 0.008 |
| 3 | C5-C6-C7-O8 -8°; C2 on C3 equatorial; C7 on C6 axial | 0.013 |
| 4 | C5-C6-C7-O8 -118°; C2 on C3 equatorial; C7 on C6 axial | 0.118 |
| 5 | C5-C6-C7-O8 118° | 0.251 |

### COc1ccc(/C=C\C(=O)OCCF)cc1

| conformer | shape | relative energy (eV) |
| --- | --- | --- |
| 1 | C1-O2-C3-C4 179°; C5-C6-C7-C8 -179°; C7-C8-C9-O10 -1°; C8-C9-O11-C12 -180°; C9-O11-C12-C13 81° | 0.000 |
| 2 | C1-O2-C3-C4 -1°; C5-C6-C7-C8 -175°; C7-C8-C9-O10 -3°; C8-C9-O11-C12 -179°; C9-O11-C12-C13 81° | 0.005 |
| 3 | C1-O2-C3-C4 -179°; C5-C6-C7-C8 179°; C7-C8-C9-O10 1°; C8-C9-O11-C12 -179°; C9-O11-C12-C13 -180° | 0.008 |
| 4 | C1-O2-C3-C4 -179°; C5-C6-C7-C8 2°; C7-C8-C9-O10 -3°; C8-C9-O11-C12 180°; C9-O11-C12-C13 180° | 0.014 |
| 5 | C1-O2-C3-C4 0°; C5-C6-C7-C8 140°; C7-C8-C9-O10 143°; C8-C9-O11-C12 176°; C9-O11-C12-C13 -170° | 0.058 |

### C=C[C@@H](OC/C=C/c1ccc(N)cc1)P(C)C

| conformer | shape | relative energy (eV) |
| --- | --- | --- |
| 1 | C1-C2-C3-O4 -12°; C2-C3-O4-C5 -82°; C3-O4-C5-C6 175°; O4-C5-C6-C7 -3°; C6-C7-C8-C9 7° | 0.000 |
| 2 | C1-C2-C3-O4 -13°; C2-C3-O4-C5 -82°; C3-O4-C5-C6 170°; O4-C5-C6-C7 119°; C6-C7-C8-C9 0° | 0.006 |
| 3 | C1-C2-C3-O4 -13°; C2-C3-O4-C5 -83°; C3-O4-C5-C6 170°; O4-C5-C6-C7 118°; C6-C7-C8-C9 174° | 0.006 |
| 4 | C1-C2-C3-O4 136°; C2-C3-O4-C5 -66°; C3-O4-C5-C6 -65°; O4-C5-C6-C7 119°; C6-C7-C8-C9 5° | 0.030 |
| 5 | C1-C2-C3-O4 -6°; C2-C3-O4-C5 -101°; C3-O4-C5-C6 71°; O4-C5-C6-C7 114°; C6-C7-C8-C9 177° | 0.059 |

### COc1ccc(C(=O)C(=O)NC(C)=O)cc1

| conformer | shape | relative energy (eV) |
| --- | --- | --- |
| 1 | C1-O2-C3-C4 0°; C5-C6-C7-O8 176°; C6-C7-C9-O10 -6°; C7-C9-N11-C12 180°; C9-N11-C12-C13 2° | 0.000 |
| 2 | C1-O2-C3-C4 0°; C5-C6-C7-O8 -11°; C6-C7-C9-O10 -12°; C7-C9-N11-C12 179°; C9-N11-C12-C13 3° | 0.009 |